Conformers, calculated (gas phase, atoms numbered as in the SMILES, hydrogens last, from a machine-learned potential, ±0.4 kJ/mol)

O=C/N=C/C=C/c1ccc(Cl)cc1:

conformer: shape | ΔE (kJ/mol)
1: O1-C2-N3-C4 44°; N3-C4-C5-C6 -178°; C5-C6-C7-C8 4° | 0.00
2: O1-C2-N3-C4 -179°; N3-C4-C5-C6 -1°; C5-C6-C7-C8 -1° | 13.05

O=C/N=C/C=C\c1ccc(Cl)cc1:

1: O1-C2-N3-C4 -46°; N3-C4-C5-C6 -174°; C5-C6-C7-C8 39° | 0.00
2: O1-C2-N3-C4 -44°; N3-C4-C5-C6 6°; C5-C6-C7-C8 172° | 18.03
3: O1-C2-N3-C4 -50°; N3-C4-C5-C6 -23°; C5-C6-C7-C8 148° | 18.86

O=C/N=C\C=C/c1ccc(Cl)cc1:

1: O1-C2-N3-C4 65°; N3-C4-C5-C6 -171°; C5-C6-C7-C8 38° | 0.00
2: O1-C2-N3-C4 72°; N3-C4-C5-C6 170°; C5-C6-C7-C8 142° | 0.31

O=C/N=C\C=C\c1ccc(Cl)cc1:

1: O1-C2-N3-C4 65°; N3-C4-C5-C6 178°; C5-C6-C7-C8 175° | 0.00
2: O1-C2-N3-C4 99°; N3-C4-C5-C6 -29°; C5-C6-C7-C8 -5° | 13.50

C=Cc1cc(C#CC)n[nH]1:

conformer: shape; ΔE (kJ/mol)
1: C1-C2-C3-C4 -180°; 0.00
2: C1-C2-C3-C4 0°; 0.73

CC#Cc1ccc(OC(C)=O)s1:

conformer: shape | ΔE (kJ/mol)
1: C6-C7-O8-C9 1°; C7-O8-C9-C10 180° | 0.00
2: C6-C7-O8-C9 92°; C7-O8-C9-C10 -2° | 13.38